Computed conformers of C[C@@H](c1ccccc1)[C@]1([C@@H](C)c2cc[nH]c2)CC[C@@H](F)CC1 (isolated molecules, atoms numbered as in the SMILES, hydrogens last, ±0.4 kJ/mol):

conformer	shape	relative energy (kJ/mol)
1	C1-C2-C3-C4 46°; C1-C2-C9-C10 -82°; C2-C9-C10-C11 71°; C9-C10-C12-C13 100°; C2 on C9 axial; C10 on C9 equatorial; F20 on C19 axial	0.0
2	C1-C2-C3-C4 -136°; C1-C2-C9-C10 -60°; C2-C9-C10-C11 93°; C9-C10-C12-C13 77°; C2 on C9 equatorial; C10 on C9 axial; F20 on C19 equatorial	4.4
3	C1-C2-C3-C4 42°; C1-C2-C9-C10 62°; C2-C9-C10-C11 63°; C9-C10-C12-C13 94°	5.1
4	C1-C2-C3-C4 33°; C1-C2-C9-C10 92°; C2-C9-C10-C11 -175°; C9-C10-C12-C13 98°; C2 on C9 axial; C10 on C9 equatorial; F20 on C19 axial	8.1